Computed conformers (isolated molecules, atoms numbered as in the SMILES, hydrogens last, from a machine-learned potential, ±0.004 eV)

C=CO[C@H](/C=C\C1CC1)c1ccc(C#N)cc1:

| conformer | shape | energy above the lowest (eV) |
| --- | --- | --- |
| 1 | C1-C2-O3-C4 2°; C2-O3-C4-C5 -76°; O3-C4-C5-C6 134°; C5-C6-C7-C8 -144°; O3-C4-C10-C11 179° | 0.000 |
| 2 | C1-C2-O3-C4 1°; C2-O3-C4-C5 -76°; O3-C4-C5-C6 134°; C5-C6-C7-C8 -143°; O3-C4-C10-C11 171° | 0.002 |
| 3 | C1-C2-O3-C4 -5°; C2-O3-C4-C5 -164°; O3-C4-C5-C6 134°; C5-C6-C7-C8 -152°; O3-C4-C10-C11 -160° | 0.011 |
| 4 | C1-C2-O3-C4 -4°; C2-O3-C4-C5 -164°; O3-C4-C5-C6 123°; C5-C6-C7-C8 -53°; O3-C4-C10-C11 -159° | 0.073 |
| 5 | C1-C2-O3-C4 2°; C2-O3-C4-C5 -73°; O3-C4-C5-C6 160°; C5-C6-C7-C8 -79°; O3-C4-C10-C11 -125° | 0.117 |

C=CO[C@H](/C=C/C1CC1)c1ccc(F)cc1:

| conformer | shape | energy above the lowest (eV) |
| --- | --- | --- |
| 1 | C1-C2-O3-C4 7°; C2-O3-C4-C5 -81°; O3-C4-C5-C6 -6°; C5-C6-C7-C8 -145°; O3-C4-C10-C11 -118° | 0.000 |
| 2 | C1-C2-O3-C4 -4°; C2-O3-C4-C5 -164°; O3-C4-C5-C6 124°; C5-C6-C7-C8 -87°; O3-C4-C10-C11 26° | 0.013 |
| 3 | C1-C2-O3-C4 -4°; C2-O3-C4-C5 -162°; O3-C4-C5-C6 -128°; C5-C6-C7-C8 33°; O3-C4-C10-C11 36° | 0.032 |
| 4 | C1-C2-O3-C4 -3°; C2-O3-C4-C5 -165°; O3-C4-C5-C6 122°; C5-C6-C7-C8 36°; O3-C4-C10-C11 31° | 0.036 |
| 5 | C1-C2-O3-C4 1°; C2-O3-C4-C5 -77°; O3-C4-C5-C6 130°; C5-C6-C7-C8 39°; O3-C4-C10-C11 -149° | 0.067 |

C=CO[C@H](/C=C\C1CC1)c1ccc(F)cc1:

| conformer | shape | energy above the lowest (eV) |
| --- | --- | --- |
| 1 | C1-C2-O3-C4 2°; C2-O3-C4-C5 -76°; O3-C4-C5-C6 136°; C5-C6-C7-C8 145°; O3-C4-C10-C11 176° | 0.000 |
| 2 | C1-C2-O3-C4 2°; C2-O3-C4-C5 -77°; O3-C4-C5-C6 134°; C5-C6-C7-C8 150°; O3-C4-C10-C11 -5° | 0.000 |
| 3 | C1-C2-O3-C4 -5°; C2-O3-C4-C5 -164°; O3-C4-C5-C6 134°; C5-C6-C7-C8 -151°; O3-C4-C10-C11 -157° | 0.010 |
| 4 | C1-C2-O3-C4 0°; C2-O3-C4-C5 -79°; O3-C4-C5-C6 129°; C5-C6-C7-C8 45°; O3-C4-C10-C11 -37° | 0.087 |
| 5 | C1-C2-O3-C4 -173°; C2-O3-C4-C5 -172°; O3-C4-C5-C6 135°; C5-C6-C7-C8 -129°; O3-C4-C10-C11 33° | 0.131 |

C=CO[C@H](/C=C/C1CC1)c1ccc(N)cc1:

| conformer | shape | energy above the lowest (eV) |
| --- | --- | --- |
| 1 | C1-C2-O3-C4 -175°; C2-O3-C4-C5 -168°; O3-C4-C5-C6 -131°; C5-C6-C7-C8 -146°; O3-C4-C10-C11 -142° | 0.000 |
| 2 | C1-C2-O3-C4 -3°; C2-O3-C4-C5 -164°; O3-C4-C5-C6 -1°; C5-C6-C7-C8 21°; O3-C4-C10-C11 44° | 0.029 |
| 3 | C1-C2-O3-C4 1°; C2-O3-C4-C5 -77°; O3-C4-C5-C6 132°; C5-C6-C7-C8 -18°; O3-C4-C10-C11 -146° | 0.050 |
| 4 | C1-C2-O3-C4 0°; C2-O3-C4-C5 -77°; O3-C4-C5-C6 128°; C5-C6-C7-C8 -21°; O3-C4-C10-C11 -142° | 0.077 |
| 5 | C1-C2-O3-C4 -174°; C2-O3-C4-C5 -67°; O3-C4-C5-C6 120°; C5-C6-C7-C8 -25°; O3-C4-C10-C11 -155° | 0.101 |